**Computed heats of reaction (isolated molecules, 298.15 K, from a machine-learned potential, ±0.02 eV)**

reaction: type; heat of reaction (eV); Gibbs energy of reaction (eV); log10 K
OCC1CC1CCl + ClCl (chlorine) ⇌ OCC1CC1(Cl)CCl + Cl (hydrogen chloride): chlorination of a saturated carbon; -1.232; -1.192; 20.1
OCC1CC1CCl ⇌ C=C1CC1CCl + O (water): loss of water; 0.850; 0.362; -6.1
OCC1CC1CCl + C (methane) ⇌ CC1CC1CO + CCl (chloromethane): exchange of groups with methane; 0.230; 0.177; -3.0
OCC1CC1CCl + [H][H] (hydrogen) ⇌ CC(CO)CCCl: opening of the three-membered ring with hydrogen; -1.503; -1.150; 19.4
CC(=O)CC(C)S + NO (hydroxylamine) ⇌ CC(CC(C)S)=NO + O (water): oxime formation; -0.432; -0.341; 5.8
CC(=O)CC(C)S + CO (methanol) ⇌ COC(C)(O)CC(C)S: addition of methanol to the carbonyl group; -0.365; 0.250; -4.2
CC(=O)CC(C)S + [H][H] (hydrogen) ⇌ CC(O)CC(C)S: hydrogenation of the C=O bond; -0.570; -0.168; 2.8
CC(=O)CC(C)S + ClCl (chlorine) ⇌ CC(=O)CC(S)CCl + Cl (hydrogen chloride): chlorination of a saturated carbon; -1.239; -1.206; 20.4
O=C(CCF)SCO ⇌ O=CSC(=O)CCF + [H][H] (hydrogen): loss of hydrogen from the alcohol; 0.808; 0.406; -6.9
O=C(CCF)SCO + ClCl (chlorine) ⇌ O=C(SCO)C(Cl)CF + Cl (hydrogen chloride): chlorination of a saturated carbon; -1.087; -1.058; 17.9
O=C(CCF)SCO + OO (hydrogen peroxide) ⇌ O=C(CCF)S(=O)CO + O (water): oxidation of the sulfur atom with hydrogen peroxide; -1.763; -1.721; 29.1
O=C(CCF)SCO + C (methane) ⇌ CCCF + O=CSCO: exchange of groups with methane; 0.385; 0.304; -5.1
CC(=O)CC(C)(C)C=O + O (water) ⇌ CC(=O)CC(C)(C)C(O)O: hydration of the carbonyl group; -0.395; 0.147; -2.5
CC(=O)CC(C)(C)C=O + C (methane) ⇌ CC(C)(C)C=O + CC(C)=O (acetone): exchange of groups with methane; 0.104; -0.007; 0.1
CC(=O)CC(C)(C)C=O + [H][H] (hydrogen) ⇌ CC(O)CC(C)(C)C=O: hydrogenation of the C=O bond; -0.604; -0.182; 3.1
CC(=O)CC(C)(C)C=O + OO (hydrogen peroxide) ⇌ CC(=O)CC(C)(C)C(=O)O + O (water): oxidation of the C(=O)-H group with hydrogen peroxide; -3.814; -3.739; 63.2
SCc1cccs1 + ClCl (chlorine) ⇌ SCc1cc(Cl)cs1 + Cl (hydrogen chloride): chlorination of the aromatic ring; -1.199; -1.175; 19.9
SCc1cccs1 + C (methane) ⇌ CS (methanethiol) + Cc1cccs1 (2-methylthiophene): exchange of groups with methane; 0.110; 0.012; -0.2
SCc1cccs1 + ClCl (chlorine) ⇌ SC(Cl)c1cccs1 + Cl (hydrogen chloride): chlorination of a saturated carbon; -1.154; -1.120; 18.9
SCc1cccs1 + ClCl (chlorine) ⇌ SCc1sccc1Cl + Cl (hydrogen chloride): chlorination of the aromatic ring; -1.248; -1.222; 20.7
NNC1CCCCC1N + ClCl (chlorine) ⇌ NNC1(Cl)CCCCC1N + Cl (hydrogen chloride): chlorination of a saturated carbon; -1.677; -1.624; 27.4
NNC1CCCCC1N + ClCl (chlorine) ⇌ NNC1C(N)CCCC1Cl + Cl (hydrogen chloride): chlorination of a saturated carbon; -1.321; -1.267; 21.4